Computed conformers (isolated molecules, atoms numbered as in the SMILES, hydrogens last, ±0.1 kcal/mol)

C=CC[Si@@](C)(C/C=C/C=N\O)c1cc[nH]c1

conformer  shape                                                                                            ΔE (kcal/mol)
1          C1-C2-C3-Si4 103°; C2-C3-Si4-C5 173°; C3-Si4-C6-C7 173°; Si4-C6-C7-C8 102°; C7-C8-C9-N10 179°    0.00
2          C1-C2-C3-Si4 102°; C2-C3-Si4-C5 -68°; C3-Si4-C6-C7 174°; Si4-C6-C7-C8 102°; C7-C8-C9-N10 179°    0.37
3          C1-C2-C3-Si4 113°; C2-C3-Si4-C5 -176°; C3-Si4-C6-C7 -51°; Si4-C6-C7-C8 -98°; C7-C8-C9-N10 -179°  0.44
4          C1-C2-C3-Si4 100°; C2-C3-Si4-C5 -66°; C3-Si4-C6-C7 58°; Si4-C6-C7-C8 -109°; C7-C8-C9-N10 -179°   0.92
5          C1-C2-C3-Si4 -114°; C2-C3-Si4-C5 -60°; C3-Si4-C6-C7 -71°; Si4-C6-C7-C8 -99°; C7-C8-C9-N10 -179°  1.37

C=CC[Si@@](C)(C/C=C\C=N/O)c1cc[nH]c1

conformer  shape                                                                                            ΔE (kcal/mol)
1          C1-C2-C3-Si4 -113°; C2-C3-Si4-C5 -49°; C3-Si4-C6-C7 68°; Si4-C6-C7-C8 -108°; C7-C8-C9-N10 177°   0.00
2          C1-C2-C3-Si4 121°; C2-C3-Si4-C5 170°; C3-Si4-C6-C7 -74°; Si4-C6-C7-C8 97°; C7-C8-C9-N10 -175°    0.15
3          C1-C2-C3-Si4 97°; C2-C3-Si4-C5 51°; C3-Si4-C6-C7 172°; Si4-C6-C7-C8 96°; C7-C8-C9-N10 -177°      0.63
4          C1-C2-C3-Si4 -113°; C2-C3-Si4-C5 -171°; C3-Si4-C6-C7 178°; Si4-C6-C7-C8 97°; C7-C8-C9-N10 -177°  0.71
5          C1-C2-C3-Si4 114°; C2-C3-Si4-C5 52°; C3-Si4-C6-C7 173°; Si4-C6-C7-C8 96°; C7-C8-C9-N10 -176°     1.00

C=CC[Si@@](C)(CCl)c1ccoc1[C@@H](SC)S(C)(=O)=O

conformer  shape                                                                                              ΔE (kcal/mol)
1          C1-C2-C3-Si4 -90°; C2-C3-Si4-C5 172°; C3-Si4-C6-Cl7 37°; C3-Si4-C8-C9 100°; O11-C12-C13-S14 -54°   0.00
2          C1-C2-C3-Si4 -97°; C2-C3-Si4-C5 69°; C3-Si4-C6-Cl7 58°; C3-Si4-C8-C9 57°; O11-C12-C13-S14 -37°     0.41
3          C1-C2-C3-Si4 -108°; C2-C3-Si4-C5 58°; C3-Si4-C6-Cl7 179°; C3-Si4-C8-C9 -21°; O11-C12-C13-S14 -59°  1.21
4          C1-C2-C3-Si4 7°; C2-C3-Si4-C5 -60°; C3-Si4-C6-Cl7 -166°; C3-Si4-C8-C9 -1°; O11-C12-C13-S14 -52°    1.86
5          C1-C2-C3-Si4 118°; C2-C3-Si4-C5 75°; C3-Si4-C6-Cl7 -168°; C3-Si4-C8-C9 91°; O11-C12-C13-S14 123°   2.04

C=CC[Si@@](C)(CCl)c1ccoc1[C@H](SC)S(C)(=O)=O

conformer  shape                                                                                              ΔE (kcal/mol)
1          C1-C2-C3-Si4 -102°; C2-C3-Si4-C5 -57°; C3-Si4-C6-Cl7 -180°; C3-Si4-C8-C9 72°; O11-C12-C13-S14 35°  0.00
2          C1-C2-C3-Si4 95°; C2-C3-Si4-C5 174°; C3-Si4-C6-Cl7 -61°; C3-Si4-C8-C9 113°; O11-C12-C13-S14 69°    0.56
3          C1-C2-C3-Si4 102°; C2-C3-Si4-C5 55°; C3-Si4-C6-Cl7 56°; C3-Si4-C8-C9 -43°; O11-C12-C13-S14 33°     0.97
4          C1-C2-C3-Si4 113°; C2-C3-Si4-C5 -167°; C3-Si4-C6-Cl7 -169°; C3-Si4-C8-C9 58°; O11-C12-C13-S14 43°  0.99
5          C1-C2-C3-Si4 106°; C2-C3-Si4-C5 -47°; C3-Si4-C6-Cl7 -64°; C3-Si4-C8-C9 -43°; O11-C12-C13-S14 37°   1.99

C=CC[Si@@](C)(CNO)c1c([N+](=O)[O-])cnnc1C(C)C

conformer  shape                                                                                            ΔE (kcal/mol)
1          C1-C2-C3-Si4 -106°; C2-C3-Si4-C5 -51°; C3-Si4-C6-N7 -163°; Si4-C6-N7-O8 -67°; C6-N7-O8-H32 136°  0.00
2          C1-C2-C3-Si4 102°; C2-C3-Si4-C5 177°; C3-Si4-C6-N7 158°; Si4-C6-N7-O8 53°; C6-N7-O8-H32 -135°    0.32
3          C1-C2-C3-Si4 99°; C2-C3-Si4-C5 55°; C3-Si4-C6-N7 -84°; Si4-C6-N7-O8 48°; C6-N7-O8-H32 125°       0.33
4          C1-C2-C3-Si4 -120°; C2-C3-Si4-C5 180°; C3-Si4-C6-N7 -43°; Si4-C6-N7-O8 -180°; C6-N7-O8-H32 125°  0.49
5          C1-C2-C3-Si4 113°; C2-C3-Si4-C5 -42°; C3-Si4-C6-N7 -64°; Si4-C6-N7-O8 -177°; C6-N7-O8-H32 -123°  1.30

C=CCc1c(Br)cc(C(N)=O)c(Cl)c1N

conformer  shape                                                                                             ΔE (kcal/mol)
1          C1-C2-C3-C4 -4°; C2-C3-C4-C5 101°; C7-C8-C9-N10 139°; C8-C9-N10-H22 14°; C12-C14-N15-H24 -146°    0.00
2          C1-C2-C3-C4 124°; C2-C3-C4-C5 102°; C7-C8-C9-N10 141°; C8-C9-N10-H22 176°; C12-C14-N15-H24 -15°   0.11
3          C1-C2-C3-C4 -4°; C2-C3-C4-C5 104°; C7-C8-C9-N10 -141°; C8-C9-N10-H22 -15°; C12-C14-N15-H24 -147°  0.29
4          C1-C2-C3-C4 124°; C2-C3-C4-C5 103°; C7-C8-C9-N10 50°; C8-C9-N10-H22 18°; C12-C14-N15-H24 -15°     0.78
5          C1-C2-C3-C4 -124°; C2-C3-C4-C5 -102°; C7-C8-C9-N10 51°; C8-C9-N10-H22 17°; C12-C14-N15-H24 146°   0.82